Geometry and vibrations (computed, isolated molecules, Å, at the energy minimum):

C=C(C)CNC(=O)CC, C7H13NO:

Vibrational wavenumbers, cm⁻¹: 22, 50, 53, 74, 175, 208, 222, 270, 310, 364, 400, 451, 468, 581, 596, 703, 732, 811, 837, 856, 921, 979, 998, 1018, 1059, 1069, 1089, 1108, 1130, 1232, 1280, 1298, 1326, 1372, 1399, 1416, 1418, 1452, 1477, 1477, 1489, 1498, 1503, 1515, 1552, 1707, 1746, 3037, 3041, 3052, 3060, 3084, 3100, 3116, 3127, 3132, 3141, 3148, 3230, 3651
Zero-point energy: 121.0 kcal/mol
Entropy at 298.15 K (vibrations below 60 cm^-1 counted as 60): 432.1 J/(mol K)
Rotational constants (GHz): 4.050, 0.754, 0.724

22
C=C(C)CNC(=O)CC C7H13NO
H -1.1895 -1.1106 2.1114
C -1.0875 -0.4106 0.1279
H 0.9914 1.3267 1.2048
C 3.0258 1.0889 -1.2707
H -0.1361 1.0058 -1.7093
H 0.6392 2.6773 0.1527
H -3.2711 -2.4269 1.8898
H -3.5242 -0.7999 1.2393
H -0.9289 -2.3971 0.9447
H -3.2903 -2.1578 0.1453
H 3.2628 0.4880 -2.1385
O -1.7697 0.5800 -0.0714
C 1.4109 1.9537 0.4172
C 0.6771 0.3416 -1.4183
N 0.0900 -0.6316 -0.5158
H 2.2731 2.4825 0.8172
C -2.9862 -1.7337 1.1010
C -1.4873 -1.4778 1.1267
H 3.8271 1.6657 -0.8297
C 1.7872 1.1298 -0.7761
H 0.6410 -1.4243 -0.2412
H 1.0453 -0.1697 -2.3069

C=C(C)CNC(=O)CS, C6H11NOS:

Vibrational wavenumbers, cm⁻¹: 33, 49, 56, 86, 169, 198, 245, 273, 282, 386, 406, 440, 506, 568, 628, 645, 738, 764, 810, 838, 884, 922, 989, 1005, 1014, 1061, 1089, 1108, 1215, 1258, 1273, 1294, 1325, 1384, 1418, 1446, 1453, 1478, 1490, 1498, 1568, 1709, 1738, 2704, 3037, 3061, 3082, 3099, 3117, 3132, 3142, 3148, 3231, 3600
Zero-point energy: 103.1 kcal/mol
Entropy at 298.15 K (vibrations below 60 cm^-1 counted as 60): 436.1 J/(mol K)
Rotational constants (GHz): 2.153, 0.727, 0.633

20
C=C(C)CNC(=O)CS C6H11NOS
H -0.6984 -0.3853 -1.3750
H 3.2889 -1.7046 0.1845
N -0.4304 0.3946 -0.7973
H 1.8911 -1.2112 2.0841
H -2.7155 -1.8211 -0.1378
H 3.0148 -0.8324 -1.4223
H 1.4180 0.8367 -1.6416
C 1.7286 -0.2851 0.1554
C 2.7285 -0.9797 -0.3896
H -3.3538 0.5658 0.6188
H 1.3992 0.4929 2.1201
H -3.2904 1.2868 -0.9761
C 0.9728 0.7354 -0.6528
C 1.2992 -0.4498 1.5811
H 0.9990 1.7044 -0.1548
C -2.8269 0.5418 -0.3300
S -3.0822 -1.0447 -1.1634
O -1.1934 1.8915 0.7298
H 0.2472 -0.7317 1.6403
C -1.3961 0.9958 -0.0733

C=C(C)CNC(=O)C[Si](C)(C)C, C9H19NOSi:

Vibrational wavenumbers, cm⁻¹: 28, 36, 52, 73, 84, 112, 130, 154, 163, 171, 178, 188, 218, 222, 254, 261, 276, 373, 401, 434, 450, 552, 586, 639, 676, 678, 695, 704, 718, 733, 741, 804, 822, 838, 866, 872, 879, 898, 921, 990, 1002, 1059, 1064, 1085, 1142, 1170, 1263, 1289, 1292, 1297, 1299, 1326, 1384, 1418, 1451, 1453, 1455, 1458, 1461, 1469, 1471, 1476, 1477, 1488, 1497, 1548, 1707, 1729, 3024, 3028, 3031, 3038, 3044, 3060, 3102, 3104, 3111, 3111, 3112, 3113, 3114, 3117, 3122, 3130, 3138, 3227, 3649
Zero-point energy: 166.5 kcal/mol
Entropy at 298.15 K (vibrations below 60 cm^-1 counted as 60): 547.7 J/(mol K)
Rotational constants (GHz): 1.302, 0.449, 0.418

31
C=C(C)CNC(=O)C[Si](C)(C)C C9H19NOSi
H 1.6729 -2.3302 3.3933
H 0.4560 1.1182 3.2347
H 2.8156 -0.9896 3.3569
H -1.5744 -0.6234 -3.3022
C -0.7816 1.8135 -3.5090
H -0.5196 2.8610 -3.5710
C -1.4364 2.0709 -1.1205
H 0.2293 -1.0907 -1.7362
H 1.3777 0.9527 -0.1985
H -0.8986 1.6194 -0.2865
H 2.9072 -2.2566 2.1354
C -1.2424 1.2784 -2.3768
H -0.4469 -2.6121 1.3380
H -0.6222 -0.2680 3.4212
H -1.0941 3.0962 -1.2438
C 2.2193 -1.6563 2.7323
H -2.6023 -0.3075 -1.8952
H -0.6634 1.2157 -4.4032
C 2.0262 0.3919 0.4760
C -1.6011 -0.1824 -2.3063
N -0.7139 -0.9288 -1.4335
H -0.8556 0.8380 2.0790
H 2.7051 -0.2080 -0.1334
H 2.6320 1.1128 1.0274
H -2.4897 2.0799 -0.8371
Si 1.0483 -0.6837 1.6517
C 0.0341 -1.9230 0.6440
C -0.0977 0.3504 2.6921
O -2.1432 -0.9876 0.3204
H 0.7092 -2.4962 0.0043
C -1.0498 -1.2549 -0.1534

C=CCC(=O)NCC(=O)O, C6H9NO3:

Vibrational wavenumbers, cm⁻¹: 40, 69, 79, 103, 180, 205, 276, 293, 388, 405, 479, 520, 562, 600, 638, 720, 786, 856, 863, 914, 921, 958, 976, 1028, 1039, 1108, 1136, 1239, 1256, 1310, 1312, 1321, 1332, 1380, 1451, 1455, 1474, 1476, 1571, 1691, 1706, 1836, 3056, 3062, 3117, 3144, 3159, 3163, 3241, 3443, 3632
Zero-point energy: 95.7 kcal/mol
Entropy at 298.15 K (vibrations below 60 cm^-1 counted as 60): 421.3 J/(mol K)
Rotational constants (GHz): 2.582, 0.716, 0.623

19
C=CCC(=O)NCC(=O)O C6H9NO3
C 1.9506 -1.0667 0.1883
O -1.6021 3.2623 -1.3519
N -0.3829 0.4986 0.2708
H 2.2272 -1.4022 2.2502
H 0.4919 0.7470 0.6989
H -2.0046 0.3043 -1.7451
H 0.5913 -2.4301 -0.7675
H -2.3833 0.9837 0.5464
O -1.5559 -1.1021 -0.7903
C -0.5340 -0.7515 -0.2035
O -1.9825 1.2113 -2.1168
C 0.6078 -1.7157 0.0536
H 3.5866 -0.4946 1.3872
C -1.6795 2.0812 -1.1524
C -1.4599 1.4712 0.2298
H 0.3585 -2.2615 0.9658
H -1.2261 2.2801 0.9129
H 2.3750 -0.6377 -0.7123
C 2.6220 -0.9778 1.3360

C=CCC(=O)NCC(F)(F)F, C6H8F3NO:

Vibrational wavenumbers, cm⁻¹: 30, 42, 55, 79, 90, 207, 241, 273, 356, 370, 392, 481, 511, 537, 546, 596, 631, 676, 742, 851, 880, 917, 953, 973, 1015, 1028, 1119, 1155, 1196, 1210, 1237, 1276, 1307, 1313, 1330, 1336, 1430, 1455, 1476, 1481, 1566, 1691, 1761, 3054, 3080, 3117, 3143, 3150, 3158, 3239, 3631
Zero-point energy: 89.2 kcal/mol
Entropy at 298.15 K (vibrations below 60 cm^-1 counted as 60): 446.7 J/(mol K)
Rotational constants (GHz): 1.822, 0.614, 0.519

19
C=CCC(=O)NCC(F)(F)F C6H8F3NO
H -3.4679 0.9335 -0.8942
F 1.6850 -2.7683 2.3850
H 2.3025 -0.5419 1.1456
H 1.1493 -0.2829 2.4743
H -0.5519 0.1041 0.6806
N 0.4403 0.0507 0.5286
C 1.2681 -0.6591 1.4593
F -0.3490 -2.3351 1.8047
H -0.0643 2.3564 -1.1623
C 0.9552 0.5876 -0.6148
C -0.0551 1.3147 -1.4892
H 0.3534 1.2921 -2.4978
C -2.4837 1.3780 -0.9035
F 1.1408 -2.7130 0.2978
O 2.1362 0.5345 -0.8942
C 0.9380 -2.1328 1.4790
H -2.3766 2.3625 -0.4662
H -1.5788 -0.2322 -1.8842
C -1.4415 0.7512 -1.4486